Electron affinities of radicals (calculated, gas phase, 298.15 K, ±0.02 eV):

| radical | anion | electron affinity (eV) |
| --- | --- | --- |
| [C]#Cc1ccc2cc(Cc3ccccc3)oc2c1 | [C-]#Cc1ccc2cc(Cc3ccccc3)oc2c1 | 3.089 |
| C=Cc1ccnc(C[O])n1 | C=Cc1ccnc(C[O-])n1 | 2.059 |
| [CH2]C(=O)C1CCN(C(C)C)C(=O)C1 | [CH2-]C(=O)C1CCN(C(C)C)C(=O)C1 | 2.208 |
| CC(=O)[C]1CCN(C(C)C)C(=O)C1 | CC(=O)[C-]1CCN(C(C)C)C(=O)C1 | 1.855 |
| CC(=O)C1[CH]C(=O)N(C(C)C)CC1 | CC(=O)C1[CH-]C(=O)N(C(C)C)CC1 | 1.735 |
| NN(C([O])=O)c1ccncc1 | NN(C(=O)[O-])c1ccncc1 | 4.194 |
| C=C[N]C(C=C)CO | C=C[N-]C(C=C)CO | 1.742 |
| C=CNC(C=C)C[O] | C=CNC(C=C)C[O-] | 2.449 |
| c1nncn1CSC1CC[N]C2OCCCCC21 | c1nncn1CSC1CC[N-]C2OCCCCC21 | 1.715 |
| O=C(C=CC[S])CS | O=C(C=CC[S-])CS | 2.747 |
| O=C([CH]S)C=CCS | O=C(C=CCS)[CH-]S | 2.216 |
| O=C(C=CCS)C[S] | O=C(C=CCS)C[S-] | 2.682 |
| COC(=O)c1cccc(C(=O)[CH]C(C)=O)c1 | COC(=O)c1cccc(C(=O)[CH-]C(C)=O)c1 | 3.108 |
| [CH2]C(=O)CC(=O)c1cccc(C(=O)OC)c1 | [CH2-]C(=O)CC(=O)c1cccc(C(=O)OC)c1 | 2.434 |